**Electron affinities of radicals, computed (isolated molecules, 298.15 K, ±1.9 kJ/mol)**

radical: anion; electron affinity (kJ/mol)
[N-]=[N+]=CC(=O)[CH][SiH3]: [N-]=[N+]=CC(=O)[CH-][SiH3]; 246
[N-]=[N+]=CC(=O)[CH]c1ccc(C(F)(F)F)cc1: [N-]=[N+]=CC(=O)[CH-]c1ccc(C(F)(F)F)cc1; 248
[CH2]C(=O)OCC(=O)Cl: [CH2-]C(=O)OCC(=O)Cl; 216
CC(=O)O[CH]C(=O)Cl: CC(=O)O[CH-]C(=O)Cl; 253
CC(C)[CH]C(=O)Cl: CC(C)[CH-]C(=O)Cl; 235
CO[CH]C(=O)Cl: CO[CH-]C(=O)Cl; 203
C[Si](C)(C)[CH]C(=O)Cl: C[Si](C)(C)[CH-]C(=O)Cl; 281
N#C[CH]C(=O)Cl: N#C[CH-]C(=O)Cl; 343